## Conformers (calculated, gas phase, atoms numbered as in the SMILES, hydrogens last, ±0.1 kcal/mol)

### N#C[C@H]1CSCc2ccccc21

conformer	shape	ΔE (kcal/mol)
1	differs in other angles	0.00
2	differs in other angles	0.66

### COC[C@H]1CC[C@H](CC(=O)O)C1

conformer	shape	ΔE (kcal/mol)
1	C1-O2-C3-C4 -180°; O2-C3-C4-C5 -63°; C6-C7-C8-C9 68°; C7-C8-C9-O10 12°; C8-C9-O11-H26 -178°	0.00
2	C1-O2-C3-C4 180°; O2-C3-C4-C5 60°; C6-C7-C8-C9 176°; C7-C8-C9-O10 -10°; C8-C9-O11-H26 178°	0.05
3	C1-O2-C3-C4 -179°; O2-C3-C4-C5 60°; C6-C7-C8-C9 69°; C7-C8-C9-O10 12°; C8-C9-O11-H26 -178°	0.23
4	C1-O2-C3-C4 178°; O2-C3-C4-C5 177°; C6-C7-C8-C9 174°; C7-C8-C9-O10 -11°; C8-C9-O11-H26 178°	0.38
5	C1-O2-C3-C4 177°; O2-C3-C4-C5 176°; C6-C7-C8-C9 61°; C7-C8-C9-O10 -112°; C8-C9-O11-H26 -179°	0.43

### O=C[C@H](/C=C\CO)CO

conformer	shape	ΔE (kcal/mol)
1	O1-C2-C3-C4 136°; C2-C3-C4-C5 -48°; C4-C5-C6-O7 -99°; C5-C6-O7-H16 67°; C2-C3-C8-O9 59°; hydrogen bond O7-H···O9 2.01 Å; hydrogen bond O9-H···O1 2.21 Å	0.00
2	O1-C2-C3-C4 118°; C2-C3-C4-C5 91°; C4-C5-C6-O7 -126°; C5-C6-O7-H16 52°; C2-C3-C8-O9 63°; hydrogen bond O9-H···O1 2.18 Å	2.18
3	O1-C2-C3-C4 -69°; C2-C3-C4-C5 88°; C4-C5-C6-O7 -92°; C5-C6-O7-H16 64°; C2-C3-C8-O9 -61°; hydrogen bond O7-H···O1 2.02 Å	2.21
4	O1-C2-C3-C4 -23°; C2-C3-C4-C5 70°; C4-C5-C6-O7 -106°; C5-C6-O7-H16 62°; C2-C3-C8-O9 56°; hydrogen bond O7-H···O1 2.08 Å	2.55
5	O1-C2-C3-C4 133°; C2-C3-C4-C5 -54°; C4-C5-C6-O7 -123°; C5-C6-O7-H16 -174°; C2-C3-C8-O9 -62°; hydrogen bond O9-H···O1 2.17 Å	3.18

### C=C[C@H](O/C=C/O)c1ccccc1

conformer	shape	ΔE (kcal/mol)
1	C1-C2-C3-O4 1°; C2-C3-O4-C5 173°; C3-O4-C5-C6 -128°; C5-C6-O7-H20 0°; C2-C3-C8-C9 -112°	0.00
2	C1-C2-C3-O4 -1°; C2-C3-O4-C5 165°; C3-O4-C5-C6 5°; C5-C6-O7-H20 1°; C2-C3-C8-C9 -98°	0.31
3	C1-C2-C3-O4 -122°; C2-C3-O4-C5 69°; C3-O4-C5-C6 128°; C5-C6-O7-H20 1°; C2-C3-C8-C9 -77°	0.46
4	C1-C2-C3-O4 -133°; C2-C3-O4-C5 75°; C3-O4-C5-C6 -2°; C5-C6-O7-H20 -3°; C2-C3-C8-C9 -90°	1.22
5	C1-C2-C3-O4 -124°; C2-C3-O4-C5 172°; C3-O4-C5-C6 -138°; C5-C6-O7-H20 -166°; C2-C3-C8-C9 -98°	1.24

### C=C[C@H](O/C=C\O)c1ccccc1

conformer	shape	ΔE (kcal/mol)
1	C1-C2-C3-O4 131°; C2-C3-O4-C5 166°; C3-O4-C5-C6 -148°; C5-C6-O7-H20 0°; C2-C3-C8-C9 -98°	0.00
2	C1-C2-C3-O4 -2°; C2-C3-O4-C5 169°; C3-O4-C5-C6 135°; C5-C6-O7-H20 -2°; C2-C3-C8-C9 58°	0.12
3	C1-C2-C3-O4 -122°; C2-C3-O4-C5 67°; C3-O4-C5-C6 143°; C5-C6-O7-H20 -1°; C2-C3-C8-C9 86°	0.14
4	C1-C2-C3-O4 -117°; C2-C3-O4-C5 -64°; C3-O4-C5-C6 138°; C5-C6-O7-H20 -1°; C2-C3-C8-C9 -22°	1.26

### N#C[C@H]1NC(=O)[C@@H]1CCl

conformer	shape	ΔE (kcal/mol)
1	C5-C7-C8-Cl9 -53°	0.00
2	C5-C7-C8-Cl9 77°	2.94